**Conformers (computed, gas phase, atoms numbered as in the SMILES, hydrogens last, from a machine-learned potential, ±0.4 kJ/mol)**

N#Cc1ccc(/C=C\CB(O)O)cc1:

conformer	shape	ΔE (kJ/mol)
1	C5-C6-C7-C8 38°; C7-C8-C9-B10 -97°; C8-C9-B10-O11 -167°; C9-B10-O11-H21 -178°; C9-B10-O12-H22 -3°	0.0
2	C5-C6-C7-C8 30°; C7-C8-C9-B10 52°; C8-C9-B10-O11 19°; C9-B10-O11-H21 -7°; C9-B10-O12-H22 -177°	2.4
3	C5-C6-C7-C8 -37°; C7-C8-C9-B10 104°; C8-C9-B10-O11 75°; C9-B10-O11-H21 2°; C9-B10-O12-H22 178°	4.1

N#Cc1ccc(/C=C/CC(N)=O)cc1:

conformer	shape	ΔE (kJ/mol)
1	C5-C6-C7-C8 175°; C7-C8-C9-C10 111°; C8-C9-C10-N11 -31°; C9-C10-N11-H21 -178°	0.0
2	C5-C6-C7-C8 -9°; C7-C8-C9-C10 -131°; C8-C9-C10-N11 139°; C9-C10-N11-H21 -7°	1.0
3	C5-C6-C7-C8 18°; C7-C8-C9-C10 135°; C8-C9-C10-N11 -144°; C9-C10-N11-H21 -178°	1.1

N#Cc1ccc(/C=C\CC(N)=O)cc1:

conformer	shape	ΔE (kJ/mol)
1	C5-C6-C7-C8 -140°; C7-C8-C9-C10 -106°; C8-C9-C10-N11 -98°; C9-C10-N11-H21 180°	0.0
2	C5-C6-C7-C8 39°; C7-C8-C9-C10 144°; C8-C9-C10-N11 -144°; C9-C10-N11-H21 10°	3.7
3	C5-C6-C7-C8 135°; C7-C8-C9-C10 114°; C8-C9-C10-N11 -133°; C9-C10-N11-H21 -172°	5.3
4	C5-C6-C7-C8 55°; C7-C8-C9-C10 104°; C8-C9-C10-N11 -87°; C9-C10-N11-H21 170°	7.3

N#Cc1ccc(/C=C/CC2CCC2)cc1:

conformer	shape	ΔE (kJ/mol)
1	C5-C6-C7-C8 -12°; C7-C8-C9-C10 114°; C8-C9-C10-C11 -172°	0.0
2	C5-C6-C7-C8 10°; C7-C8-C9-C10 -119°; C8-C9-C10-C11 -170°	0.6
3	C5-C6-C7-C8 -17°; C7-C8-C9-C10 108°; C8-C9-C10-C11 50°	3.6
4	C5-C6-C7-C8 18°; C7-C8-C9-C10 123°; C8-C9-C10-C11 173°	4.2
5	C5-C6-C7-C8 -166°; C7-C8-C9-C10 -1°; C8-C9-C10-C11 -173°	4.4